Computed conformers of CCc1cc(O)no1 (isolated molecules, atoms numbered as in the SMILES, hydrogens last, machine-learned potential, ±0.1 kcal/mol)

{"conformer": "1", "shape": "C1-C2-C3-C4 115°; C4-C5-O6-H15 180°", "relative_energy_kcal_per_mol": 0.00}
{"conformer": "2", "shape": "C1-C2-C3-C4 0°; C4-C5-O6-H15 -1°", "relative_energy_kcal_per_mol": 3.67}